Vibrations, calculated (isolated molecules, harmonic)

CNc1cc(P(C)C)ccc1N, C9H15N2P:

Frequencies (harmonic, cm-1): 31, 83, 108, 124, 175, 197, 206, 223, 228, 253, 288, 306, 346, 358, 366, 382, 451, 515, 538, 608, 653, 686, 697, 721, 730, 773, 817, 826, 847, 875, 885, 900, 934, 949, 966, 1083, 1105, 1118, 1156, 1158, 1188, 1260, 1299, 1313, 1315, 1330, 1378, 1440, 1464, 1466, 1468, 1476, 1480, 1491, 1502, 1531, 1552, 1631, 1634, 1669, 2996, 3025, 3027, 3086, 3110, 3110, 3127, 3128, 3137, 3165, 3186, 3188, 3519, 3546, 3630
Zero-point energy: 6.232 eV
Entropy at 298.15 K (vibrations below 60 cm^-1 counted as 60): 473.6 J/(mol K)
Rotational constants (GHz): 1.276, 0.527, 0.414

CNc1cc(S(=O)(=O)Nc2cc[nH]c2)cnc1C(=O)C#N, C12H11N5O3S:

Frequencies (harmonic, cm-1): 15, 25, 41, 54, 72, 96, 109, 115, 132, 146, 183, 217, 242, 252, 268, 276, 297, 329, 341, 387, 407, 424, 458, 476, 504, 514, 546, 551, 582, 608, 626, 629, 643, 651, 680, 707, 707, 733, 759, 804, 805, 855, 893, 898, 899, 929, 939, 993, 1013, 1080, 1089, 1094, 1120, 1160, 1161, 1176, 1208, 1236, 1252, 1264, 1321, 1328, 1364, 1376, 1413, 1424, 1458, 1463, 1478, 1496, 1501, 1520, 1533, 1544, 1610, 1620, 1643, 1692, 2272, 3022, 3081, 3154, 3208, 3222, 3248, 3277, 3285, 3575, 3580, 3690
Zero-point energy: 6.327 eV
Entropy at 298.15 K (vibrations below 60 cm^-1 counted as 60): 596.6 J/(mol K)
Rotational constants (GHz): 0.447, 0.206, 0.168

CNc1cc(S(C)(=O)=O)c2c(F)ncc(O)c2n1, C10H10FN3O3S:

Frequencies (harmonic, cm-1): 39, 65, 92, 116, 143, 151, 156, 174, 178, 186, 216, 260, 274, 293, 319, 326, 350, 375, 419, 456, 464, 508, 511, 518, 543, 576, 583, 630, 675, 678, 716, 721, 771, 790, 810, 845, 909, 914, 972, 981, 986, 1060, 1121, 1148, 1161, 1183, 1195, 1247, 1259, 1284, 1302, 1334, 1354, 1384, 1400, 1428, 1451, 1456, 1466, 1471, 1487, 1489, 1523, 1546, 1585, 1629, 1652, 1673, 3044, 3068, 3111, 3157, 3165, 3203, 3208, 3209, 3677, 3690
Zero-point energy: 5.549 eV
Entropy at 298.15 K (vibrations below 60 cm^-1 counted as 60): 534.1 J/(mol K)
Rotational constants (GHz): 0.510, 0.357, 0.221

CNc1cc(S(N)(=O)=O)c(N(C)c2nnn[nH]2)cc1C(N)=O, C10H14N8O3S:

Frequencies (harmonic, cm-1): 36, 39, 55, 65, 74, 94, 103, 132, 139, 150, 180, 200, 205, 208, 240, 249, 266, 271, 300, 304, 352, 388, 398, 414, 429, 459, 464, 480, 500, 505, 552, 555, 578, 606, 616, 643, 656, 669, 694, 698, 731, 750, 760, 785, 802, 848, 886, 895, 933, 995, 1002, 1069, 1078, 1092, 1093, 1102, 1108, 1127, 1137, 1158, 1160, 1183, 1198, 1202, 1262, 1278, 1291, 1299, 1340, 1384, 1407, 1415, 1437, 1459, 1471, 1477, 1484, 1493, 1501, 1516, 1529, 1561, 1587, 1612, 1619, 1629, 1655, 1732, 3019, 3037, 3078, 3114, 3151, 3152, 3182, 3226, 3510, 3550, 3560, 3598, 3638, 3728
Zero-point energy: 7.442 eV
Entropy at 298.15 K (vibrations below 60 cm^-1 counted as 60): 622.3 J/(mol K)
Rotational constants (GHz): 0.331, 0.227, 0.156

CNc1cc([N+](=O)[O-])c(C=O)cc1C(C)(C)CN(C)C, C14H21N3O3:

Frequencies (harmonic, cm-1): 28, 38, 52, 66, 83, 94, 117, 147, 169, 174, 183, 188, 217, 228, 245, 261, 264, 269, 295, 307, 314, 342, 369, 378, 395, 418, 434, 437, 451, 498, 511, 528, 574, 584, 626, 704, 718, 757, 777, 792, 831, 864, 874, 876, 901, 920, 949, 962, 1000, 1014, 1024, 1035, 1064, 1074, 1108, 1122, 1132, 1150, 1160, 1180, 1192, 1214, 1231, 1250, 1275, 1300, 1301, 1321, 1362, 1373, 1388, 1396, 1404, 1427, 1428, 1442, 1445, 1468, 1480, 1491, 1495, 1498, 1500, 1501, 1506, 1512, 1516, 1520, 1523, 1528, 1534, 1577, 1596, 1646, 1663, 1728, 2967, 2974, 2983, 3000, 3035, 3035, 3038, 3071, 3074, 3079, 3090, 3104, 3112, 3123, 3124, 3132, 3148, 3149, 3234, 3240, 3260
Zero-point energy: 9.378 eV
Entropy at 298.15 K (vibrations below 60 cm^-1 counted as 60): 613.2 J/(mol K)
Rotational constants (GHz): 0.539, 0.223, 0.177